Enthalpies of homolysis (calculated, isolated molecules, 298.15 K, some bonds left out, from a machine-learned potential, ±2 kJ/mol)

**O=C(O)C(=O)C=CCO**

bond,radicals formed,enthalpy of homolysis (kJ/mol)
C-H,O=C(O)C(=O)C=[C]CO + hydrogen atom ([H]),453
C-H,O=C(O)C(=O)[C]=CCO + hydrogen atom ([H]),451
C-O,O=[C]C(=O)C=CCO + hydroxyl radical ([OH]),450
O-H,[O]CC=CC(=O)C(=O)O + hydrogen atom ([H]),444
C-C,O=[C]C(=O)O + [CH]=CCO,422
C-C,[CH]=CC(=O)C(=O)O + [CH2]O,414
C-C,O=[C]O + O=[C]C=CCO,339
C-O,[CH2]C=CC(=O)C(=O)O + hydroxyl radical ([OH]),313
C-H,O=C(O)C(=O)C=C[CH]O + hydrogen atom ([H]),277

**CC(C)(C)c1cccc2ccc([N+](=O)[O-])cc12**

bond,radicals formed,enthalpy of homolysis (kJ/mol)
C-H,CC(C)(C)c1cccc2c[c]c([N+](=O)[O-])cc12 + hydrogen atom ([H]),484
C-H,CC(C)(C)c1cc[c]c2ccc([N+](=O)[O-])cc12 + hydrogen atom ([H]),475
C-H,CC(C)(C)c1cccc2[c]cc([N+](=O)[O-])cc12 + hydrogen atom ([H]),475
C-H,CC(C)(C)c1c[c]cc2ccc([N+](=O)[O-])cc12 + hydrogen atom ([H]),471
C-H,CC(C)(C)c1cccc2ccc([N+](=O)[O-])[c]c12 + hydrogen atom ([H]),462
C-H,CC(C)(C)c1[c]ccc2ccc([N+](=O)[O-])cc12 + hydrogen atom ([H]),461
C-H,[CH2]C(C)(C)c1cccc2ccc([N+](=O)[O-])cc12 + hydrogen atom ([H]),417
C-C,tert-butyl radical (C[C](C)C) + O=[N+]([O-])c1ccc2ccc[c]c2c1,397
C-N,CC(C)(C)c1cccc2cc[c]cc12 + O=[N+][O-],312
C-C,methyl radical ([CH3]) + C[C](C)c1cccc2ccc([N+](=O)[O-])cc12,309